Bond lengths and angles, calculated (gas phase, atoms numbered as in the SMILES, hydrogens last)

C[C@H](/C=N/O)c1cccc2c1c(F)cc1ccccc12

bond,length (Å)
C1-C2,1.525
C2-C3,1.504
C3=N4,1.272
N4-O5,1.406
C2-C6,1.529
C6:C7,1.381
C7:C8,1.398
C8:C9,1.372
C9:C10,1.408
C10:C11,1.425
C11:C12,1.438
C12-F13,1.349
C12:C14,1.348
C14:C15,1.425
C15:C16,1.409
C16:C17,1.374
C17:C18,1.403
C18:C19,1.377
C19:C20,1.412
C11:C6,1.429
C20:C15,1.410
C20:C10,1.455

angle,value (degrees)
C1-C2-C3,112.1
C1-C2-C6,113.8
C3-C2-C6,108.7
C2-C3-N4,120.4
C3-N4-O5,110.4
C2-C6-C7,118.0
C2-C6-C11,123.6
C7-C6-C11,118.4
C6-C7-C8,121.9
C7-C8-C9,120.1
C8-C9-C10,121.0
C9-C10-C11,118.7
C9-C10-C20,120.4
C11-C10-C20,120.9

CCc1ccc2ccc(C#N)cc2n1

bond,length (Å)
C1-C2,1.528
C2-C3,1.501
C3:C4,1.423
C4:C5,1.365
C5:C6,1.415
C6:C7,1.415
C7:C8,1.368
C8:C9,1.418
C9-C10,1.435
C10#N11,1.158
C9:C12,1.377
C12:C13,1.413
C13:N14,1.364
N14:C3,1.315
C13:C6,1.415

angle,value (degrees)
C1-C2-C3,111.0
C2-C3-C4,119.9
C2-C3-N14,117.4
C4-C3-N14,122.7
C3-C4-C5,119.7
C4-C5-C6,119.0
C5-C6-C7,123.0
C5-C6-C13,117.3
C7-C6-C13,119.6
C6-C7-C8,120.6
C7-C8-C9,119.6
C8-C9-C10,119.1
C8-C9-C12,121.0
C10-C9-C12,119.9

N#CC/C=C/C=C\c1ccc([N+](=O)[O-])cc1

bond,length (Å)
N1#C2,1.156
C2-C3,1.462
C3-C4,1.503
C4=C5,1.339
C5-C6,1.451
C6=C7,1.346
C7-C8,1.469
C8:C9,1.401
C9:C10,1.385
C10:C11,1.387
C11-N12,1.467
N12=O13,1.223
N12-O14,1.222
C11:C15,1.385
C15:C16,1.387
C16:C8,1.400

angle,value (degrees)
N1-C2-C3,178.3
C2-C3-C4,112.9
C3-C4-C5,124.9
C4-C5-C6,122.3
C5-C6-C7,126.7
C6-C7-C8,127.5
C7-C8-C9,118.6
C7-C8-C16,122.8
C9-C8-C16,118.6
C8-C9-C10,121.2
C9-C10-C11,118.4
C10-C11-N12,118.8
C10-C11-C15,122.2
N12-C11-C15,119.0

O=[N+]([O-])[C@H]1CC[C@H](O)C[C@@H]1C1CC1

bond,length (Å)
O1=N2,1.223
N2-O3,1.221
N2-C4,1.502
C4-C5,1.521
C5-C6,1.524
C6-C7,1.515
C7-O8,1.420
C7-C9,1.521
C9-C10,1.529
C10-C11,1.506
C11-C12,1.503
C12-C13,1.504
C10-C4,1.527
C13-C11,1.502

angle,value (degrees)
O1-N2-O3,125.0
O1-N2-C4,117.2
O3-N2-C4,117.8
N2-C4-C5,108.9
N2-C4-C10,109.3
C5-C4-C10,112.4
C4-C5-C6,110.0
C5-C6-C7,110.9
C6-C7-O8,106.9
C6-C7-C9,110.6
O8-C7-C9,111.8
C7-C9-C10,112.2
C9-C10-C11,111.3
C9-C10-C4,108.3

O=S(=O)(N[C@H]1CCCc2cn[nH]c21)c1cncnc1

bond,length (Å)
O1=S2,1.434
S2=O3,1.425
S2-N4,1.626
N4-C5,1.469
C5-C6,1.531
C6-C7,1.527
C7-C8,1.530
C8-C9,1.495
C9:C10,1.410
C10:N11,1.330
N11:N12,1.342
N12:C13,1.353
S2-C14,1.756
C14:C15,1.392
C15:N16,1.329
N16:C17,1.338
C17:N18,1.331
N18:C19,1.335
C13-C5,1.496
C19:C14,1.386
C13:C9,1.379

angle,value (degrees)
O1-S2-O3,120.9
O1-S2-N4,111.3
O1-S2-C14,105.7
O3-S2-N4,105.8
O3-S2-C14,109.1
N4-S2-C14,102.5
S2-N4-C5,121.1
N4-C5-C6,108.4
N4-C5-C13,114.4
C6-C5-C13,108.4
C5-C6-C7,112.3
C6-C7-C8,111.2
C7-C8-C9,109.0
C8-C9-C10,132.9

C=C[C@H](CO)C[C@@H](C=C)C(N)=O

bond,length (Å)
C1=C2,1.332
C2-C3,1.499
C3-C4,1.532
C4-O5,1.410
C3-C6,1.534
C6-C7,1.531
C7-C8,1.505
C8=C9,1.332
C7-C10,1.527
C10-N11,1.355
C10=O12,1.220

angle,value (degrees)
C1-C2-C3,124.3
C2-C3-C4,110.0
C2-C3-C6,109.6
C4-C3-C6,113.3
C3-C4-O5,112.9
C3-C6-C7,114.8
C6-C7-C8,110.9
C6-C7-C10,112.6
C8-C7-C10,107.3
C7-C8-C9,124.2
C7-C10-N11,114.7
C7-C10-O12,123.4
N11-C10-O12,121.8